Calculated vibrations of NC[C@@H](N)ON[C@@H]1c2c[nH]nc2N[C@@H]1OCCC(F)(F)F, C10H17F3N6O2 (gas phase, harmonic)

Vibrational wavenumbers, cm⁻¹: 4, 21, 34, 40, 44, 51, 88, 104, 115, 138, 149, 180, 200, 240, 262, 270, 282, 302, 318, 347, 366, 369, 412, 430, 440, 451, 490, 537, 544, 568, 569, 609, 629, 635, 668, 734, 753, 777, 790, 813, 826, 844, 863, 865, 902, 922, 961, 974, 1000, 1023, 1030, 1032, 1045, 1082, 1091, 1101, 1112, 1127, 1130, 1149, 1190, 1192, 1196, 1200, 1213, 1249, 1267, 1282, 1287, 1306, 1327, 1330, 1342, 1346, 1350, 1376, 1389, 1412, 1424, 1468, 1469, 1478, 1487, 1490, 1499, 1520, 1531, 1556, 1648, 1661, 1664, 2967, 3027, 3059, 3080, 3082, 3087, 3094, 3101, 3142, 3271, 3460, 3503, 3512, 3589, 3600, 3603, 3701
Zero-point energy: 191.4 kcal/mol
Entropy at 298.15 K (vibrations below 60 cm^-1 counted as 60): 624.6 J/(mol K)
Rotational constants (GHz): 0.331, 0.193, 0.132